Conformers, calculated (isolated molecules, atoms numbered as in the SMILES, hydrogens last, ±0.4 kJ/mol)

CC(=O)N[C@H]1S[C@H](Cl)[C@@H](SCn2cncc2C)[C@H]1C#N

conformer: shape | energy above the lowest (kJ/mol)
- 1: C1-C2-N4-C5 175°; C2-N4-C5-S6 166°; C7-C9-S10-C11 -95°; C9-S10-C11-N12 -54°; S10-C11-N12-C13 104° | 0.00
- 2: C1-C2-N4-C5 174°; C2-N4-C5-S6 130°; C7-C9-S10-C11 -151°; C9-S10-C11-N12 -177°; S10-C11-N12-C13 -90° | 0.13
- 3: C1-C2-N4-C5 177°; C2-N4-C5-S6 136°; C7-C9-S10-C11 -79°; C9-S10-C11-N12 -51°; S10-C11-N12-C13 105° | 0.52
- 4: C1-C2-N4-C5 175°; C2-N4-C5-S6 172°; C7-C9-S10-C11 -166°; C9-S10-C11-N12 48°; S10-C11-N12-C13 -104° | 4.55
- 5: C1-C2-N4-C5 172°; C2-N4-C5-S6 152°; C7-C9-S10-C11 49°; C9-S10-C11-N12 77°; S10-C11-N12-C13 -129° | 6.90

CC(=O)N[C@H]1S[C@@H](Cl)[C@H](SCn2cncc2C)[C@H]1C#N

- 1: C1-C2-N4-C5 175°; C2-N4-C5-S6 130°; C7-C9-S10-C11 102°; C9-S10-C11-N12 44°; S10-C11-N12-C13 -96° | 0.00
- 2: C1-C2-N4-C5 177°; C2-N4-C5-S6 160°; C7-C9-S10-C11 84°; C9-S10-C11-N12 -64°; S10-C11-N12-C13 103° | 15.05
- 3: C1-C2-N4-C5 -174°; C2-N4-C5-S6 138°; C7-C9-S10-C11 -76°; C9-S10-C11-N12 59°; S10-C11-N12-C13 -113° | 17.18
- 4: C1-C2-N4-C5 176°; C2-N4-C5-S6 -70°; C7-C9-S10-C11 130°; C9-S10-C11-N12 -67°; S10-C11-N12-C13 103° | 17.60
- 5: C1-C2-N4-C5 173°; C2-N4-C5-S6 158°; C7-C9-S10-C11 75°; C9-S10-C11-N12 59°; S10-C11-N12-C13 -102° | 18.35